Reaction enthalpies from bond strengths, computed (gas phase, 298.15 K, bond dissociation enthalpies in kcal/mol, from a machine-learned potential, ±0.5 kcal/mol)

CC(C)c1cccc(C#N)n1 + hydrogen chloride, Cl -> CC(C)c1ccc(Cl)c(C#N)n1 + hydrogen, [H][H]: ΔH 17.5 kcal/mol
  broken: C-H in CC(C)c1cccc(C#N)n1 114.8, Cl-H in hydrogen chloride, Cl 103.0
  formed: C-Cl in CC(C)c1ccc(Cl)c(C#N)n1 96.2, H-H in hydrogen, [H][H] 104.1

C#Cc1ncccc1O + hydrogen bromide, Br -> bromoacetylene, C#CBr + 3-hydroxypyridine, Oc1cccnc1: ΔH 20.6 kcal/mol
  broken: C-C in C#Cc1ncccc1O 134.7, Br-H in hydrogen bromide, Br 87.2
  formed: C-Br in bromoacetylene, C#CBr 95.3, C-H in 3-hydroxypyridine, Oc1cccnc1 106.0

C=CCSCN + ammonia, N -> hydrazine, NN + C=CCSC: ΔH 28.1 kcal/mol
  broken: N-C in C=CCSCN 80.3, N-H in ammonia, N 107.2
  formed: N-N in hydrazine, NN 65.4, C-H in C=CCSC 94.0